# Geometry and vibrations of C#CC/C=C\OCC(=C)C#CC, C11H12O, computed (isolated molecules, Å, at the energy minimum)

Vibrational wavenumbers, cm⁻¹: 24, 51, 60, 63, 84, 95, 146, 167, 190, 260, 317, 321, 328, 357, 386, 438, 530, 554, 617, 636, 647, 659, 695, 740, 771, 922, 925, 936, 940, 951, 985, 1041, 1055, 1060, 1084, 1094, 1141, 1227, 1264, 1304, 1325, 1335, 1384, 1417, 1428, 1452, 1473, 1489, 1494, 1495, 1669, 1722, 2173, 2299, 3024, 3038, 3044, 3099, 3112, 3120, 3124, 3145, 3154, 3204, 3252, 3463
Zero-point energy: 508 kJ/mol
Entropy at 298.15 K (vibrations below 60 cm^-1 counted as 60): 494.2 J/(mol K)
Rotational constants (GHz): 1.081, 0.725, 0.510

24
C#CC/C=C\OCC(=C)C#CC C11H12O
H -0.0577 2.2905 -2.8053
C -0.6397 -0.6150 1.9302
C 1.8244 1.8268 1.0441
O -1.6840 -0.2576 1.1261
C -1.0596 -1.6854 -0.7357
C -0.4512 -0.6048 -1.4457
C 2.9376 2.0138 0.6205
H -0.2498 1.6723 0.7685
C 0.0508 0.3601 -1.9729
C 0.6812 1.5202 -2.5917
H 0.2505 2.3601 2.3056
H 1.1219 -0.0977 2.8911
C -2.1191 -1.3017 0.2661
H -2.4103 -2.1806 0.8488
C 0.4807 1.5839 1.5720
H 1.4289 1.9385 -1.9190
H 0.0292 -3.2388 -1.6626
H -2.9957 -0.9037 -0.2410
C -0.7125 -2.9643 -0.9279
H 1.1683 1.2446 -3.5252
H -1.1761 -3.7517 -0.3501
H -0.6960 -1.6098 2.3602
H 3.9181 2.1788 0.2493
C 0.3601 0.2217 2.1947